Tautomeric equilibria, computed (gas phase, 298.15 K, ±0.9 to 4 kJ/mol)

tautomer A	tautomer B	ΔH (A to B) (kJ/mol)	ΔG (A to B) (kJ/mol)	B at equilibrium (%)
N=CCBr	NC=CBr	-2.2	-1.1	61
O=C(C=C(O)OCS)OO	O=C(CC(=O)OCS)OO	-40.0	-43.4	>99
O=C(C=C(O)OO)OCS	O=C(CC(=O)OCS)OO	-60.4	-59.2	>99
CP(C)(=O)C=[N+]([O-])O	CP(C)(=O)C[N+](=O)[O-]	-44.1	-44.9	>99
C=C(O)CCCCCC(C)C	CC(=O)CCCCCC(C)C	-51.6	-52.6	>99
CC(O)=CCCCCC(C)C	CC(=O)CCCCCC(C)C	-43.3	-46.0	>99
CN(CCO)C(O)=Cc1ccccc1	CN(CCO)C(=O)Cc1ccccc1	-88.9	-91.0	>99
Nc1cccc2c1CC(=S)C=C2	Nc1cccc2ccc(S)cc12	-59.7	-61.6	>99
C#CCC(C=CO)OC(F)(F)F	C#CCC(CC=O)OC(F)(F)F	-32.4	-32.0	>99
CC=C1C=CC(CO)=N1	C=Cc1ccc(CO)[nH]1	-22.9	-24.2	>99
NS(=O)(=O)C1([N+](=O)[O-])CC(O)NCC1(F)C(=O)C=C1N=NNN1	NS(=O)(=O)C1([N+](=O)[O-])CC(O)NCC1(F)C(=O)Cc1nn[nH]n1	-158.7	-159.0	>99
NS(=O)(=O)C1([N+](=O)[O-])CC(O)NCC1(F)C(=O)Cc1nnn[nH]1	NS(=O)(=O)C1([N+](=O)[O-])CC(O)NCC1(F)C(=O)Cc1nn[nH]n1	-12.7	-17.2	>99
NS(=O)(=O)C1([N+](=O)[O-])CC(O)NCC1(F)C(O)=Cc1nn[nH]n1	NS(=O)(=O)C1([N+](=O)[O-])CC(O)NCC1(F)C(=O)Cc1nn[nH]n1	-28.0	-30.6	>99
NS(=O)(=O)C1([N+](=O)[O-])CC(O)NCC1(F)C(O)=Cc1nnn[nH]1	NS(=O)(=O)C1([N+](=O)[O-])CC(O)NCC1(F)C(=O)Cc1nn[nH]n1	-23.5	-25.4	>99
COC1CC(Br)=C(O)O1	COC1CC(Br)C(=O)O1	-95.3	-94.1	>99
NC(C(=O)OCCl)=[N+]([O-])O	NC(C(=O)OCCl)[N+](=O)[O-]	-21.7	-25.9	>99
N=C(C(O)OCCl)[N+](=O)[O-]	NC(C(=O)OCCl)[N+](=O)[O-]	-87.4	-90.7	>99
NC(=C(O)OCCl)[N+](=O)[O-]	NC(C(=O)OCCl)[N+](=O)[O-]	-59.2	-62.3	>99
C=CC(N=CC)SC	C=CNC(C=C)SC	22.3	26.0	<1